Computed geometry and vibrations of CC(=O)N[C@@H]1CCCC[C@H]1C=O, C9H15NO2 (isolated molecules, Å, at the energy minimum)

Harmonic vibrations (cm^-1): 30, 69, 77, 92, 111, 154, 211, 226, 296, 329, 333, 375, 404, 445, 478, 484, 527, 632, 694, 722, 782, 836, 878, 891, 898, 948, 961, 993, 1008, 1043, 1060, 1069, 1091, 1123, 1135, 1159, 1170, 1241, 1269, 1280, 1301, 1312, 1335, 1352, 1370, 1378, 1390, 1399, 1405, 1410, 1429, 1478, 1492, 1493, 1496, 1502, 1513, 1554, 1737, 1768, 2918, 3014, 3018, 3031, 3039, 3052, 3054, 3057, 3072, 3083, 3086, 3110, 3135, 3158, 3650
Zero-point energy: 616.8 kJ/mol
Entropy at 298.15 K (vibrations below 60 cm^-1 counted as 60): 460.2 J/(mol K)
Rotational constants (GHz): 1.317, 0.741, 0.565

27
CC(=O)N[C@@H]1CCCC[C@H]1C=O C9H15NO2
C 0.1364 2.6520 2.6679
C 0.0948 1.8992 1.3595
O -0.4016 2.3852 0.3544
N 0.6391 0.6549 1.3919
C 0.5475 -0.2943 0.2881
C 1.3223 0.1886 -0.9356
C 1.2370 -0.8220 -2.0732
C -0.2144 -1.1051 -2.4412
C -0.9802 -1.6208 -1.2294
C -0.9018 -0.6246 -0.0629
C -1.6485 -1.2087 1.1036
O -1.1455 -1.5415 2.1523
H 0.3977 3.6860 2.4632
H -0.8596 2.6373 3.1079
H 0.8424 2.2284 3.3783
H 0.8239 0.2660 2.2988
H 1.0147 -1.2115 0.6549
H 0.9079 1.1449 -1.2546
H 2.3598 0.3595 -0.6458
H 1.7190 -1.7580 -1.7735
H 1.7830 -0.4486 -2.9399
H -0.6835 -0.1850 -2.7990
H -0.2697 -1.8331 -3.2514
H -2.0256 -1.8087 -1.4823
H -0.5511 -2.5760 -0.9101
H -1.4127 0.2972 -0.3585
H -2.7311 -1.3612 0.9367